## Calculated conformers (gas phase, atoms numbered as in the SMILES, hydrogens last, machine-learned potential, ±0.1 kcal/mol)

### CC(=O)CCSSC[SiH3]

| conformer | shape | relative energy (kcal/mol) |
| --- | --- | --- |
| 1 | C1-C2-C4-C5 156°; C2-C4-C5-S6 -87°; C4-C5-S6-S7 44°; C5-S6-S7-C8 79°; S6-S7-C8-Si9 -176° | 0.00 |
| 2 | C1-C2-C4-C5 -179°; C2-C4-C5-S6 -178°; C4-C5-S6-S7 67°; C5-S6-S7-C8 84°; S6-S7-C8-Si9 178° | 1.95 |
| 3 | C1-C2-C4-C5 -179°; C2-C4-C5-S6 178°; C4-C5-S6-S7 -67°; C5-S6-S7-C8 -86°; S6-S7-C8-Si9 -75° | 2.35 |
| 4 | C1-C2-C4-C5 50°; C2-C4-C5-S6 80°; C4-C5-S6-S7 -63°; C5-S6-S7-C8 97°; S6-S7-C8-Si9 -175° | 2.55 |
| 5 | C1-C2-C4-C5 179°; C2-C4-C5-S6 175°; C4-C5-S6-S7 64°; C5-S6-S7-C8 -96°; S6-S7-C8-Si9 -179° | 2.75 |

### C[C@@H]1[C@@H](/N=C/c2nnc[nH]2)[C@@H](SC[N+](=O)[O-])C[C@]1(O)C(=O)O

| conformer | shape | relative energy (kcal/mol) |
| --- | --- | --- |
| 1 | C2-C3-N4-C5 -8°; N4-C5-C6-N7 179°; C3-C11-S12-C13 -91°; C11-S12-C13-N14 74°; S12-C13-N14-O15 79°; hydrogen bond N10-H···O15 1.95 Å; hydrogen bond O19-H···O21 2.03 Å | 0.00 |
| 2 | C2-C3-N4-C5 -115°; N4-C5-C6-N7 176°; C3-C11-S12-C13 -81°; C11-S12-C13-N14 -76°; S12-C13-N14-O15 -99°; hydrogen bond O19-H···O21 2.02 Å | 2.25 |
| 3 | C2-C3-N4-C5 -113°; N4-C5-C6-N7 -178°; C3-C11-S12-C13 177°; C11-S12-C13-N14 71°; S12-C13-N14-O15 92° | 3.18 |
| 4 | C2-C3-N4-C5 3°; N4-C5-C6-N7 -179°; C3-C11-S12-C13 46°; C11-S12-C13-N14 -84°; S12-C13-N14-O15 174°; hydrogen bond N10-H···O15 1.90 Å; hydrogen bond O19-H···O21 2.07 Å | 3.66 |
| 5 | C2-C3-N4-C5 -113°; N4-C5-C6-N7 177°; C3-C11-S12-C13 -79°; C11-S12-C13-N14 -72°; S12-C13-N14-O15 -94° | 3.93 |

### C[C@@H]1[C@@H](/N=C\c2nnc[nH]2)[C@@H](SC[N+](=O)[O-])C[C@@]1(O)C(=O)O

| conformer | shape | relative energy (kcal/mol) |
| --- | --- | --- |
| 1 | C2-C3-N4-C5 -140°; N4-C5-C6-N7 175°; C3-C11-S12-C13 -108°; C11-S12-C13-N14 78°; S12-C13-N14-O15 102°; hydrogen bond N10-H···O16 1.98 Å; hydrogen bond O19-H···O21 1.92 Å; hydrogen bond O22-H···N4 1.75 Å | 0.00 |
| 2 | C2-C3-N4-C5 -114°; N4-C5-C6-N7 149°; C3-C11-S12-C13 -63°; C11-S12-C13-N14 -61°; S12-C13-N14-O15 -84°; hydrogen bond N10-H···O16 1.95 Å; hydrogen bond O19-H···O21 2.04 Å | 4.21 |
| 3 | C2-C3-N4-C5 -160°; N4-C5-C6-N7 4°; C3-C11-S12-C13 -69°; C11-S12-C13-N14 -55°; S12-C13-N14-O15 141°; hydrogen bond O19-H···O21 2.08 Å | 5.44 |
| 4 | C2-C3-N4-C5 -147°; N4-C5-C6-N7 42°; C3-C11-S12-C13 77°; C11-S12-C13-N14 -145°; S12-C13-N14-O15 60°; hydrogen bond N10-H···O15 2.27 Å; hydrogen bond O19-H···O21 2.06 Å | 6.74 |

### CC#CC(=S)C[S@@](C)=O

| conformer | shape | relative energy (kcal/mol) |
| --- | --- | --- |
| 1 | C3-C4-C6-S7 -70°; C4-C6-S7-C8 -50° | 0.00 |
| 2 | C3-C4-C6-S7 68°; C4-C6-S7-C8 71° | 0.02 |
| 3 | C3-C4-C6-S7 -104°; C4-C6-S7-C8 63° | 0.24 |
| 4 | C3-C4-C6-S7 85°; C4-C6-S7-C8 176° | 1.26 |
| 5 | C3-C4-C6-S7 -63°; C4-C6-S7-C8 -177° | 1.36 |

### C=CN1[C@@](Cl)(N(C)CC(=O)OC)[C@@H](Cl)CC[C@]1(S)Cl

| conformer | shape | relative energy (kcal/mol) |
| --- | --- | --- |
| 1 | C1-C2-N3-C4 7°; N3-C4-N6-C7 179°; C4-N6-C8-C9 -137°; N6-C8-C9-O10 -11°; C8-C9-O11-C12 178° | 0.00 |
| 2 | C1-C2-N3-C4 -2°; N3-C4-N6-C7 37°; C4-N6-C8-C9 140°; N6-C8-C9-O10 -12°; C8-C9-O11-C12 178° | 1.15 |
| 3 | C1-C2-N3-C4 -131°; N3-C4-N6-C7 44°; C4-N6-C8-C9 147°; N6-C8-C9-O10 -8°; C8-C9-O11-C12 179° | 1.26 |
| 4 | C1-C2-N3-C4 152°; N3-C4-N6-C7 -176°; C4-N6-C8-C9 -139°; N6-C8-C9-O10 -166°; C8-C9-O11-C12 179° | 2.26 |

### C=CN1[C@@](Cl)(N(C)CC(=O)OC)[C@H](Cl)CC[C@@]1(S)Cl

| conformer | shape | relative energy (kcal/mol) |
| --- | --- | --- |
| 1 | C1-C2-N3-C4 160°; N3-C4-N6-C7 -160°; C4-N6-C8-C9 -141°; N6-C8-C9-O10 11°; C8-C9-O11-C12 -178° | 0.00 |
| 2 | C1-C2-N3-C4 161°; N3-C4-N6-C7 46°; C4-N6-C8-C9 -88°; N6-C8-C9-O10 -9°; C8-C9-O11-C12 -180° | 0.38 |
| 3 | C1-C2-N3-C4 -138°; N3-C4-N6-C7 -40°; C4-N6-C8-C9 -120°; N6-C8-C9-O10 50°; C8-C9-O11-C12 -177° | 0.62 |
| 4 | C1-C2-N3-C4 -134°; N3-C4-N6-C7 -40°; C4-N6-C8-C9 -121°; N6-C8-C9-O10 13°; C8-C9-O11-C12 -178° | 1.45 |
| 5 | C1-C2-N3-C4 38°; N3-C4-N6-C7 -157°; C4-N6-C8-C9 -144°; N6-C8-C9-O10 -4°; C8-C9-O11-C12 180° | 2.97 |